**Electron affinities of radicals (calculated, gas phase, 298.15 K, from a machine-learned potential, ±0.5 kcal/mol)**

radical	anion	electron affinity (kcal/mol)
CCC=C([O])Cc1ccc(C(F)(F)F)cc1	CCC=C([O-])Cc1ccc(C(F)(F)F)cc1	50.6
COc1cc2c(nn1)=C[N]C=2	COc1cc2c[n-]cc2nn1	57.3
NC[N]C(C=Cc1ccc2cnnnc2c1)c1cn[nH]c1F	NC[N-]C(C=Cc1ccc2cnnnc2c1)c1cn[nH]c1F	44.3
NCNC(C=Cc1ccc2cnnnc2c1)C1=C(F)[N]N=C1	NCNC(C=Cc1ccc2cnnnc2c1)c1cn[n-]c1F	83.8
[CH2]C(=O)N1CCC(C#N)CC1=O	[CH2-]C(=O)N1CCC(C#N)CC1=O	53.0
CC(=O)N1CC[C](C#N)CC1=O	CC(=O)N1CC[C-](C#N)CC1=O	43.2
CC(=O)N1CCC(C#N)[CH]C1=O	CC(=O)N1CCC(C#N)[CH-]C1=O	61.3
O=[N+]([O-])c1cccc(S(=O)(=O)[N]CS)c1	O=[N+]([O-])c1cccc(S(=O)(=O)[N-]CS)c1	88.6
O=[N+]([O-])c1cccc(S(=O)(=O)NC[S])c1	O=[N+]([O-])c1cccc(S(=O)(=O)NC[S-])c1	74.6
FC(F)(F)CCC[S]	FC(F)(F)CCC[S-]	54.9
COc1cncc([NH])c1	COc1cncc([NH-])c1	43.4